**Calculated isomers (gas phase, 298.15 K)**

**C10H17N5O3 (±1.2 kJ/mol)**

isomer                                          enthalpy above the lowest of these (kJ/mol)
ON[C@@H]1CC[C@@H]2CO[C@@H](CNc3nnon3)[C@@H]2C1  0.0
ON[C@@H]1CC[C@@H]2CO[C@@H](CNc3nnon3)[C@H]2C1   8.1
ON[C@@H]1CC[C@@H]2CO[C@H](CNc3nnon3)[C@H]2C1    8.5
ON[C@@H]1CC[C@H]2CO[C@@H](CNc3nnon3)[C@H]2C1    13.1

**C6H11NO2S (±0.8 kJ/mol)**

isomer                           enthalpy above the lowest of these (kJ/mol)
O=[N+]([O-])[C@@H]1CCCC[C@H]1S   0.0
O=[N+]([O-])[C@@H]1CCCC[C@@H]1S  5.7

**C6H13BO3 (±0.8 kJ/mol)**

isomer                     enthalpy above the lowest of these (kJ/mol)
OB(O)[C@H]1CC[C@H](O)CC1   0.0
OB(O)[C@H]1CC[C@@H](O)CC1  0.7

**C8H11NO (±0.8 kJ/mol)**

isomer                        enthalpy above the lowest of these (kJ/mol)
C#C[C@@H]1C(=O)N[C@H]1C(C)C   0.0
C#C[C@@H]1C(=O)N[C@@H]1C(C)C  0.9

**C18H24F3NO2 (±1.4 kJ/mol)**

isomer                                         enthalpy above the lowest of these (kJ/mol)
FC(F)(F)Oc1ccnc(CCC[C@@]23CCC[C@@H]2CCCCO3)c1  0.0
FC(F)(F)Oc1ccnc(CCC[C@@]23CCC[C@H]2CCCCO3)c1   5.6

**C4H5NO3 (±0.8 kJ/mol)**

isomer           enthalpy above the lowest of these (kJ/mol)
O=CC/N=C/C(=O)O  0.0
O=CC/N=C\C(=O)O  10.6

**C11H15NO3S (±3 kJ/mol)**

isomer                              enthalpy above the lowest of these (kJ/mol)
CC(=O)Nc1cccc(CCS(C)(=O)=O)c1       0.0
CC[C@@H](NC(=O)c1ccccc1)S(C)(=O)=O  4.6
CCc1cccc(NC(=O)CS(C)(=O)=O)c1       5.6
CC(=O)NCCc1cccc(S(C)(=O)=O)c1       8.4
CCc1cccc(C(=O)NCS(C)(=O)=O)c1       8.9
CCCC(=O)Nc1cccc(S(C)(=O)=O)c1       17.4
CCCNC(=O)c1cccc(S(C)(=O)=O)c1       21.2
CCCNS(=O)(=O)c1cccc(C(C)=O)c1       59.4
CN(C)c1cccc(C(=O)CS(C)(=O)=O)c1     109.0
CN(C)CC(=O)c1cccc(S(C)(=O)=O)c1     128.0
O=S(=O)(NCCO)c1cccc(C2CC2)c1        165.1
O=S(=O)(NCC1CC1)c1cccc(CO)c1        175.9

**C16H25N5O2 (±1.4 kJ/mol)**

isomer                                                enthalpy above the lowest of these (kJ/mol)
COC(=O)[C@@]1(C)C[C@@H]2NCCC[C@H]2C[C@H]1NCc1cncnn1   0.0
COC(=O)[C@@]1(C)C[C@H]2NCCC[C@@H]2C[C@@H]1NCc1cncnn1  3.6
COC(=O)[C@@]1(C)C[C@H]2NCCC[C@@H]2C[C@H]1NCc1cncnn1   3.9
COC(=O)[C@@]1(C)C[C@@H]2NCCC[C@H]2C[C@@H]1NCc1cncnn1  8.4